**Heats of reaction (calculated, isolated molecules, 298.15 K, ±2 to 4 kJ/mol)**

{"reaction": "OCCn1cc2ccccc2n1 + O[N+](=O)[O-] (nitric acid) ⇌ O=[N+]([O-])c1cccc2cn(CCO)nc12 + O (water)", "reaction_enthalpy_kj_per_mol": -113.5}
{"reaction": "OCCn1cc2ccccc2n1 ⇌ O=CCn1cc2ccccc2n1 + [H][H] (hydrogen)", "reaction_enthalpy_kj_per_mol": 93.9}
{"reaction": "OCCn1cc2ccccc2n1 + C (methane) ⇌ CCn1cc2ccccc2n1 + CO (methanol)", "reaction_enthalpy_kj_per_mol": 33.1}
{"reaction": "OCCn1cc2ccccc2n1 + C (methane) ⇌ CCO (ethanol) + Cn1cc2ccccc2n1", "reaction_enthalpy_kj_per_mol": 29.7}
{"reaction": "OCCn1cc2ccccc2n1 + ClCl (chlorine) ⇌ OCCn1cc2cc(Cl)ccc2n1 + Cl (hydrogen chloride)", "reaction_enthalpy_kj_per_mol": -122.0}
{"reaction": "OCCn1cc2ccccc2n1 + ClCl (chlorine) ⇌ OCC(Cl)n1cc2ccccc2n1 + Cl (hydrogen chloride)", "reaction_enthalpy_kj_per_mol": -117.0}
{"reaction": "OCCn1cc2ccccc2n1 ⇌ C=Cn1cc2ccccc2n1 + O (water)", "reaction_enthalpy_kj_per_mol": 42.8}
{"reaction": "OCCn1cc2ccccc2n1 + O[N+](=O)[O-] (nitric acid) ⇌ O=[N+]([O-])c1ccc2nn(CCO)cc2c1 + O (water)", "reaction_enthalpy_kj_per_mol": -130.5}
{"reaction": "C#CCC1CCN1 + ClCl (chlorine) ⇌ C#CCC1(Cl)CCN1 + Cl (hydrogen chloride)", "reaction_enthalpy_kj_per_mol": -146.5}
{"reaction": "C#CCC1CCN1 + ClCl (chlorine) ⇌ C#CC(Cl)C1CCN1 + Cl (hydrogen chloride)", "reaction_enthalpy_kj_per_mol": -115.0}
{"reaction": "C#CCC1CCN1 + C (methane) ⇌ C#CC (propyne) + CC1CCN1", "reaction_enthalpy_kj_per_mol": 10.5}
{"reaction": "C#CCC1CCN1 + C (methane) ⇌ C#C (acetylene) + CCC1CCN1", "reaction_enthalpy_kj_per_mol": 30.2}
{"reaction": "C#CCC1CCN1 + [H][H] (hydrogen) ⇌ C=CCC1CCN1", "reaction_enthalpy_kj_per_mol": -166.3}
{"reaction": "CC(=O)NCC(=O)F + ClCl (chlorine) ⇌ O=C(F)CNC(=O)CCl + Cl (hydrogen chloride)", "reaction_enthalpy_kj_per_mol": -109.4}
{"reaction": "CC(=O)NCC(=O)F + C (methane) ⇌ CC(=O)F + CNC(C)=O (N-methylacetamide)", "reaction_enthalpy_kj_per_mol": 9.5}
{"reaction": "CC(=O)NCC(=O)F + O (water) ⇌ CC(=O)O (acetic acid) + NCC(=O)F", "reaction_enthalpy_kj_per_mol": 16.9}
{"reaction": "CC(=O)NCC(=O)F + C (methane) ⇌ CC (ethane) + O=CNCC(=O)F", "reaction_enthalpy_kj_per_mol": 38.6}
{"reaction": "CC(=O)NCC(=O)F + ClCl (chlorine) ⇌ CC(=O)NC(Cl)C(=O)F + Cl (hydrogen chloride)", "reaction_enthalpy_kj_per_mol": -106.9}
{"reaction": "CP(C)NC(=O)NF + O (water) ⇌ CP(C)N + O=C(O)NF", "reaction_enthalpy_kj_per_mol": 35.1}
{"reaction": "CP(C)NC(=O)NF + ClCl (chlorine) ⇌ CP(CCl)NC(=O)NF + Cl (hydrogen chloride)", "reaction_enthalpy_kj_per_mol": -107.0}
{"reaction": "CP(C)NC(=O)NF + O (water) ⇌ CP(C)NC(=O)O + NF", "reaction_enthalpy_kj_per_mol": -3.4}
{"reaction": "O=Cc1ncc(F)cn1 + O[N+](=O)[O-] (nitric acid) ⇌ O=Cc1ncc(F)c([N+](=O)[O-])n1 + O (water)", "reaction_enthalpy_kj_per_mol": -82.3}
{"reaction": "O=Cc1ncc(F)cn1 + O (water) ⇌ OC(O)c1ncc(F)cn1", "reaction_enthalpy_kj_per_mol": -39.4}
{"reaction": "O=Cc1ncc(F)cn1 + C#N (hydrogen cyanide) ⇌ N#CC(O)c1ncc(F)cn1", "reaction_enthalpy_kj_per_mol": -64.2}
{"reaction": "O=Cc1ncc(F)cn1 + CN (methylamine) ⇌ CN=Cc1ncc(F)cn1 + O (water)", "reaction_enthalpy_kj_per_mol": -28.7}
{"reaction": "O=Cc1ncc(F)cn1 + ClCl (chlorine) ⇌ O=Cc1ncc(F)c(Cl)n1 + Cl (hydrogen chloride)", "reaction_enthalpy_kj_per_mol": -118.3}
{"reaction": "O=Cc1ncc(F)cn1 + NO (hydroxylamine) ⇌ ON=Cc1ncc(F)cn1 + O (water)", "reaction_enthalpy_kj_per_mol": -63.3}
{"reaction": "O=Cc1ncc(F)cn1 + [H][H] (hydrogen) ⇌ OCc1ncc(F)cn1", "reaction_enthalpy_kj_per_mol": -92.7}
{"reaction": "O=Cc1ncc(F)cn1 + CO (methanol) ⇌ COC(O)c1ncc(F)cn1", "reaction_enthalpy_kj_per_mol": -60.7}
{"reaction": "O=C(O)n1nnnc1F + CO (methanol) ⇌ COC(=O)n1nnnc1F + O (water)", "reaction_enthalpy_kj_per_mol": -21.6}
{"reaction": "O=C(O)n1nnnc1F + CN (methylamine) ⇌ CNC(=O)n1nnnc1F + O (water)", "reaction_enthalpy_kj_per_mol": -57.6}
{"reaction": "CN1CCC(S(C)(=O)=O)CC1 + ClCl (chlorine) ⇌ CS(=O)(=O)C1CCN(CCl)CC1 + Cl (hydrogen chloride)", "reaction_enthalpy_kj_per_mol": -141.2}
{"reaction": "CN1CCC(S(C)(=O)=O)CC1 + ClCl (chlorine) ⇌ CN1CCC(Cl)(S(C)(=O)=O)CC1 + Cl (hydrogen chloride)", "reaction_enthalpy_kj_per_mol": -119.5}
{"reaction": "COC(=O)c1cc2ccc([N+](=O)[O-])cc2o1 + C (methane) ⇌ COC=O (methyl formate) + Cc1cc2ccc([N+](=O)[O-])cc2o1", "reaction_enthalpy_kj_per_mol": 14.0}
{"reaction": "COC(=O)c1cc2ccc([N+](=O)[O-])cc2o1 + O (water) ⇌ CO (methanol) + O=C(O)c1cc2ccc([N+](=O)[O-])cc2o1", "reaction_enthalpy_kj_per_mol": 23.1}
{"reaction": "COC(=O)c1cc2ccc([N+](=O)[O-])cc2o1 + ClCl (chlorine) ⇌ COC(=O)c1cc2c(Cl)cc([N+](=O)[O-])cc2o1 + Cl (hydrogen chloride)", "reaction_enthalpy_kj_per_mol": -116.7}
{"reaction": "COC(=O)c1cc2ccc([N+](=O)[O-])cc2o1 + ClCl (chlorine) ⇌ COC(=O)c1oc2cc([N+](=O)[O-])ccc2c1Cl + Cl (hydrogen chloride)", "reaction_enthalpy_kj_per_mol": -101.7}
{"reaction": "COC(=O)c1cc2ccc([N+](=O)[O-])cc2o1 + O[N+](=O)[O-] (nitric acid) ⇌ COC(=O)c1cc2cc([N+](=O)[O-])c([N+](=O)[O-])cc2o1 + O (water)", "reaction_enthalpy_kj_per_mol": -77.5}
{"reaction": "COC(=O)c1cc2ccc([N+](=O)[O-])cc2o1 + ClCl (chlorine) ⇌ O=C(OCCl)c1cc2ccc([N+](=O)[O-])cc2o1 + Cl (hydrogen chloride)", "reaction_enthalpy_kj_per_mol": -114.2}
{"reaction": "COC(=O)c1cc2ccc([N+](=O)[O-])cc2o1 + 3 [H][H] (hydrogen) ⇌ COC(=O)c1cc2ccc(N)cc2o1 + 2 O (water)", "reaction_enthalpy_kj_per_mol": -460.3}
{"reaction": "COC(=O)c1cc2ccc([N+](=O)[O-])cc2o1 + O[N+](=O)[O-] (nitric acid) ⇌ COC(=O)c1cc2c([N+](=O)[O-])cc([N+](=O)[O-])cc2o1 + O (water)", "reaction_enthalpy_kj_per_mol": -111.3}
{"reaction": "CC(=O)Oc1c[nH]c(Br)n1 + O (water) ⇌ CC(=O)O (acetic acid) + Oc1c[nH]c(Br)n1", "reaction_enthalpy_kj_per_mol": -9.7}
{"reaction": "CC(=O)Oc1c[nH]c(Br)n1 + ClCl (chlorine) ⇌ CC(=O)Oc1nc(Br)[nH]c1Cl + Cl (hydrogen chloride)", "reaction_enthalpy_kj_per_mol": -97.9}
{"reaction": "CC(=O)Oc1c[nH]c(Br)n1 + ClCl (chlorine) ⇌ O=C(CCl)Oc1c[nH]c(Br)n1 + Cl (hydrogen chloride)", "reaction_enthalpy_kj_per_mol": -94.5}
{"reaction": "CC(=O)Oc1c[nH]c(Br)n1 + Cl (hydrogen chloride) ⇌ CC(=O)Oc1c[nH]c(Cl)n1 + Br (hydrogen bromide)", "reaction_enthalpy_kj_per_mol": 3.1}
{"reaction": "CC(=O)Oc1c[nH]c(Br)n1 + C (methane) ⇌ CC (ethane) + O=COc1c[nH]c(Br)n1", "reaction_enthalpy_kj_per_mol": 43.1}
{"reaction": "CC(=O)Oc1c[nH]c(Br)n1 + O[N+](=O)[O-] (nitric acid) ⇌ CC(=O)Oc1nc(Br)[nH]c1[N+](=O)[O-] + O (water)", "reaction_enthalpy_kj_per_mol": -106.0}
{"reaction": "C#Cc1ccncc1C=O + C (methane) ⇌ C#C (acetylene) + Cc1ccncc1C=O", "reaction_enthalpy_kj_per_mol": 22.4}
{"reaction": "C#Cc1ccncc1C=O + C (methane) ⇌ C#Cc1ccncc1C + C=O (formaldehyde)", "reaction_enthalpy_kj_per_mol": 37.3}
{"reaction": "C#Cc1ccncc1C=O + CN (methylamine) ⇌ C#Cc1ccncc1C=NC + O (water)", "reaction_enthalpy_kj_per_mol": -27.6}
{"reaction": "C#Cc1ccncc1C=O + [H][H] (hydrogen) ⇌ C#Cc1ccncc1CO", "reaction_enthalpy_kj_per_mol": -70.5}
{"reaction": "C#Cc1ccncc1C=O + O[N+](=O)[O-] (nitric acid) ⇌ C#Cc1ccnc([N+](=O)[O-])c1C=O + O (water)", "reaction_enthalpy_kj_per_mol": -91.5}
{"reaction": "C#Cc1ccncc1C=O + ClCl (chlorine) ⇌ C#Cc1cc(Cl)ncc1C=O + Cl (hydrogen chloride)", "reaction_enthalpy_kj_per_mol": -125.7}
{"reaction": "C#Cc1ccncc1C=O + O (water) ⇌ C#Cc1ccncc1C(O)O", "reaction_enthalpy_kj_per_mol": -18.6}
{"reaction": "C#Cc1ccncc1C=O + O[N+](=O)[O-] (nitric acid) ⇌ C#Cc1cc([N+](=O)[O-])ncc1C=O + O (water)", "reaction_enthalpy_kj_per_mol": -110.5}
{"reaction": "CCC(=O)C=CCC#N + ClCl (chlorine) ⇌ CCC(=O)C=CC(Cl)C#N + Cl (hydrogen chloride)", "reaction_enthalpy_kj_per_mol": -92.4}
{"reaction": "CCC(=O)C=CCC#N + Br (hydrogen bromide) ⇌ CCC(=O)CC(Br)CC#N", "reaction_enthalpy_kj_per_mol": -65.4}
{"reaction": "CCC(=O)C=CCC#N + Br (hydrogen bromide) ⇌ CCC(=O)C(Br)CCC#N", "reaction_enthalpy_kj_per_mol": -64.3}
{"reaction": "CCC(=O)C=CCC#N + [H][H] (hydrogen) ⇌ CCC(=O)CCCC#N", "reaction_enthalpy_kj_per_mol": -125.7}
{"reaction": "CCC(=O)C=CCC#N + O (water) ⇌ CCC(O)(O)C=CCC#N", "reaction_enthalpy_kj_per_mol": -13.8}
{"reaction": "CCC(=O)C=CCC#N + CN (methylamine) ⇌ CCC(C=CCC#N)=NC + O (water)", "reaction_enthalpy_kj_per_mol": 1.7}
{"reaction": "CCC(=O)C=CCC#N + O (water) ⇌ CCC(=O)C(O)CCC#N", "reaction_enthalpy_kj_per_mol": -49.3}
{"reaction": "CCC(=O)C=CCC#N + C (methane) ⇌ C#N (hydrogen cyanide) + CCC=CC(=O)CC", "reaction_enthalpy_kj_per_mol": 35.8}
{"reaction": "CC(=O)COC(=O)CC=[N+]=[N-] + NO (hydroxylamine) ⇌ CC(COC(=O)CC=[N+]=[N-])=NO + O (water)", "reaction_enthalpy_kj_per_mol": -43.5}
{"reaction": "CC(=O)COC(=O)CC=[N+]=[N-] + O (water) ⇌ CC(O)(O)COC(=O)CC=[N+]=[N-]", "reaction_enthalpy_kj_per_mol": -30.2}
{"reaction": "CC(=O)COC(=O)CC=[N+]=[N-] + C#N (hydrogen cyanide) ⇌ CC(O)(C#N)COC(=O)CC=[N+]=[N-]", "reaction_enthalpy_kj_per_mol": -50.0}
{"reaction": "CC(=O)COC(=O)CC=[N+]=[N-] + ClCl (chlorine) ⇌ CC(=O)C(Cl)OC(=O)CC=[N+]=[N-] + Cl (hydrogen chloride)", "reaction_enthalpy_kj_per_mol": -110.4}
{"reaction": "CC(=O)COC(=O)CC=[N+]=[N-] + CO (methanol) ⇌ COC(C)(O)COC(=O)CC=[N+]=[N-]", "reaction_enthalpy_kj_per_mol": -45.6}
{"reaction": "CC(=O)COC(=O)CC=[N+]=[N-] + [H][H] (hydrogen) ⇌ CC(O)COC(=O)CC=[N+]=[N-]", "reaction_enthalpy_kj_per_mol": -64.1}
{"reaction": "CC(=O)COC(=O)CC=[N+]=[N-] + C (methane) ⇌ CC(=O)COC=O + CCC=[N+]=[N-]", "reaction_enthalpy_kj_per_mol": 37.7}
{"reaction": "CC(=O)COC(=O)CC=[N+]=[N-] + O (water) ⇌ CC(=O)CO + [N-]=[N+]=CCC(=O)O", "reaction_enthalpy_kj_per_mol": 4.9}